Computed torsional profiles (isolated molecules, the rest relaxed at each angle, atoms numbered as in the SMILES, hydrogens last, ±0.4 kJ/mol)

C=C[C@@H]1C[C@@H]1CC

C1-C2-C3-C4 angle (degrees)  energy (kJ/mol)
0                            4
60                           18
120                          9
180                          4
240                          4
300                          8

CCc1cc(P(C)C)[nH]n1

C4-C5-P6-C7 angle (degrees)  energy (kJ/mol)
0                            3
60                           0
120                          4
180                          6
240                          4
300                          0

O=C1C=CC=C[C@@H]1c1ccco1

C6-C7-C8-C9 angle (degrees)  energy (kJ/mol)
0                            3
60                           11
120                          0
180                          4
240                          0
300                          3